Computed reaction enthalpies from bond strengths (gas phase, 298.15 K, bond dissociation enthalpies in kcal/mol, machine-learned potential, ±0.5 kcal/mol):

CSc1cscc1[N+](=O)[O-] + ClCl → O=[N+]([O-])c1cscc1SCCl + Cl
Broken: C-H in CSc1cscc1[N+](=O)[O-] 96.3, Cl-Cl in ClCl 57.8
Formed: C-Cl in O=[N+]([O-])c1cscc1SCCl 78.5, H-Cl in Cl 103.0
ΔH = 154.1 - 181.5 = -27.4 kcal/mol

Cc1cscc1CO + Br → OCc1cscc1Br + C
Broken: C-C in Cc1cscc1CO 107.2, Br-H in Br 87.2
Formed: C-Br in OCc1cscc1Br 84.7, C-H in C 104.7
ΔH = 194.4 - 189.4 = 5.0 kcal/mol

Cc1cscc1Cc1ccccc1 + ClCl → Cl + Cc1cscc1Cc1ccc(Cl)cc1
Broken: H-C in Cc1cscc1Cc1ccccc1 112.9, Cl-Cl in ClCl 57.8
Formed: H-Cl in Cl 103.0, C-Cl in Cc1cscc1Cc1ccc(Cl)cc1 97.2
ΔH = 170.7 - 200.2 = -29.5 kcal/mol

Cc1cscc1N + [H][H] → Nc1ccsc1 + C
Broken: C-C in Cc1cscc1N 106.8, H-H in [H][H] 104.1
Formed: C-H in Nc1ccsc1 115.5, C-H in C 104.7
ΔH = 210.9 - 220.2 = -9.3 kcal/mol